Computed bond strengths (isolated molecules, 298.15 K, some bonds left out, ±0.02 eV)

Oc1nnco1

{"bond": "C-O", "radicals_formed": "hydroxyl radical, [OH] + [c]1nnco1", "bond_dissociation_enthalpy_ev": 5.328}
{"bond": "C-H", "radicals_formed": "Oc1nn[c]o1 + hydrogen atom, [H]", "bond_dissociation_enthalpy_ev": 5.256}
{"bond": "O-H", "radicals_formed": "[O]c1nnco1 + hydrogen atom, [H]", "bond_dissociation_enthalpy_ev": 3.657}

CCc1c(CN)cccc1NC(C)=O

{"bond": "C-H", "radicals_formed": "CCc1c(CN)[c]ccc1NC(C)=O + hydrogen atom, [H]", "bond_dissociation_enthalpy_ev": 4.892}
{"bond": "C-H", "radicals_formed": "CCc1c(NC(C)=O)[c]ccc1CN + hydrogen atom, [H]", "bond_dissociation_enthalpy_ev": 4.889}
{"bond": "C-H", "radicals_formed": "CCc1c(CN)c[c]cc1NC(C)=O + hydrogen atom, [H]", "bond_dissociation_enthalpy_ev": 4.888}
{"bond": "C-N", "radicals_formed": "CCc1[c]cccc1CN + CC([NH])=O", "bond_dissociation_enthalpy_ev": 4.707}
{"bond": "C-C", "radicals_formed": "ethyl radical, [CH2]C + CC(=O)Nc1[c]c(CN)ccc1", "bond_dissociation_enthalpy_ev": 4.354}
{"bond": "C-H", "radicals_formed": "[CH2]Cc1c(CN)cccc1NC(C)=O + hydrogen atom, [H]", "bond_dissociation_enthalpy_ev": 4.343}
{"bond": "N-H", "radicals_formed": "CCc1c(C[NH])cccc1NC(C)=O + hydrogen atom, [H]", "bond_dissociation_enthalpy_ev": 4.342}
{"bond": "C-H", "radicals_formed": "[CH2]C(=O)Nc1cccc(CN)c1CC + hydrogen atom, [H]", "bond_dissociation_enthalpy_ev": 4.241}
{"bond": "N-H", "radicals_formed": "CCc1c(CN)cccc1[N]C(C)=O + hydrogen atom, [H]", "bond_dissociation_enthalpy_ev": 4.096}
{"bond": "C-C", "radicals_formed": "CCc1[c]cccc1NC(C)=O + [CH2]N", "bond_dissociation_enthalpy_ev": 4.077}
{"bond": "C-H", "radicals_formed": "C[CH]c1c(CN)cccc1NC(C)=O + hydrogen atom, [H]", "bond_dissociation_enthalpy_ev": 3.950}
{"bond": "C-C", "radicals_formed": "CCc1c(CN)cccc1N[C]=O + methyl radical, [CH3]", "bond_dissociation_enthalpy_ev": 3.791}
{"bond": "C-H", "radicals_formed": "CCc1c([CH]N)cccc1NC(C)=O + hydrogen atom, [H]", "bond_dissociation_enthalpy_ev": 3.534}
{"bond": "C-N", "radicals_formed": "CCc1c([NH])cccc1CN + acetyl radical, C[C]=O", "bond_dissociation_enthalpy_ev": 3.531}
{"bond": "C-N", "radicals_formed": "[CH2]c1cccc(NC(C)=O)c1CC + amino radical, [NH2]", "bond_dissociation_enthalpy_ev": 3.202}

Oc1nc(Br)n[nH]1

{"bond": "C-O", "radicals_formed": "hydroxyl radical, [OH] + Brc1n[c][nH]n1", "bond_dissociation_enthalpy_ev": 5.261}
{"bond": "N-H", "radicals_formed": "OC1=NC(Br)=N[N]1 + hydrogen atom, [H]", "bond_dissociation_enthalpy_ev": 4.242}
{"bond": "O-H", "radicals_formed": "[O]c1nc(Br)n[nH]1 + hydrogen atom, [H]", "bond_dissociation_enthalpy_ev": 3.712}
{"bond": "C-Br", "radicals_formed": "Oc1n[c]n[nH]1 + bromine atom, [Br]", "bond_dissociation_enthalpy_ev": 3.676}

C#Cc1cccc(C(=O)NCc2ccccc2)c1

{"bond": "C-C", "radicals_formed": "[C]#C + O=C(NCc1ccccc1)c1c[c]ccc1", "bond_dissociation_enthalpy_ev": 6.058}
{"bond": "C-H", "radicals_formed": "[C]#Cc1cccc(C(=O)NCc2ccccc2)c1 + hydrogen atom, [H]", "bond_dissociation_enthalpy_ev": 5.683}
{"bond": "C-H", "radicals_formed": "C#Cc1[c]ccc(C(=O)NCc2ccccc2)c1 + hydrogen atom, [H]", "bond_dissociation_enthalpy_ev": 4.950}
{"bond": "C-H", "radicals_formed": "C#Cc1c[c]cc(C(=O)NCc2ccccc2)c1 + hydrogen atom, [H]", "bond_dissociation_enthalpy_ev": 4.902}
{"bond": "C-H", "radicals_formed": "C#Cc1cccc(C(=O)NCc2cc[c]cc2)c1 + hydrogen atom, [H]", "bond_dissociation_enthalpy_ev": 4.893}
{"bond": "C-H", "radicals_formed": "C#Cc1cccc(C(=O)NCc2c[c]ccc2)c1 + hydrogen atom, [H]", "bond_dissociation_enthalpy_ev": 4.881}
{"bond": "C-H", "radicals_formed": "C#Cc1cccc(C(=O)NCc2[c]cccc2)c1 + hydrogen atom, [H]", "bond_dissociation_enthalpy_ev": 4.874}
{"bond": "C-H", "radicals_formed": "C#Cc1[c]c(C(=O)NCc2ccccc2)ccc1 + hydrogen atom, [H]", "bond_dissociation_enthalpy_ev": 4.856}
{"bond": "C-H", "radicals_formed": "C#Cc1cc[c]c(C(=O)NCc2ccccc2)c1 + hydrogen atom, [H]", "bond_dissociation_enthalpy_ev": 4.830}
{"bond": "N-H", "radicals_formed": "C#Cc1cccc(C(=O)[N]Cc2ccccc2)c1 + hydrogen atom, [H]", "bond_dissociation_enthalpy_ev": 4.614}
{"bond": "C-C", "radicals_formed": "C#Cc1c[c]ccc1 + O=[C]NCc1ccccc1", "bond_dissociation_enthalpy_ev": 4.400}
{"bond": "C-N", "radicals_formed": "C#Cc1cccc([C]=O)c1 + [NH]Cc1ccccc1", "bond_dissociation_enthalpy_ev": 4.217}
{"bond": "C-C", "radicals_formed": "C#Cc1cccc(C(=O)N[CH2])c1 + phenyl radical, [c]1ccccc1", "bond_dissociation_enthalpy_ev": 4.159}
{"bond": "C-N", "radicals_formed": "C#Cc1cccc(C([NH])=O)c1 + benzyl radical, [CH2]c1ccccc1", "bond_dissociation_enthalpy_ev": 3.582}
{"bond": "C-H", "radicals_formed": "C#Cc1cccc(C(=O)N[CH]c2ccccc2)c1 + hydrogen atom, [H]", "bond_dissociation_enthalpy_ev": 3.560}